## Conformers, computed (isolated molecules, atoms numbered as in the SMILES, hydrogens last, machine-learned potential, ±0.1 kcal/mol)

### NC(=O)c1ccc(OC(F)(F)F)cc1N

conformer,shape,ΔE (kcal/mol)
1,H16-N1-C2-O3 -9°; N1-C2-C4-C5 19°; C6-C7-O8-C9 -178°; C7-O8-C9-F10 -62°; C13-C14-N15-H21 163°; hydrogen bond N15-H···O3 1.91 Å,0.00
2,H16-N1-C2-O3 158°; N1-C2-C4-C5 -20°; C6-C7-O8-C9 4°; C7-O8-C9-F10 178°; C13-C14-N15-H21 -163°; hydrogen bond N15-H···O3 1.93 Å,0.01
3,H16-N1-C2-O3 -157°; N1-C2-C4-C5 -157°; C6-C7-O8-C9 1°; C7-O8-C9-F10 179°; C13-C14-N15-H21 -147°,3.03
4,H16-N1-C2-O3 -157°; N1-C2-C4-C5 -157°; C6-C7-O8-C9 178°; C7-O8-C9-F10 -179°; C13-C14-N15-H21 -148°,3.05

### NC(=O)c1ccc(S(=O)(=O)[C@H]2NC[C@H]3CCC[C@@H]3N2)cc1

conformer,shape,ΔE (kcal/mol)
1,H22-N1-C2-O3 160°; N1-C2-C4-C5 160°; C6-C7-S8-O9 -20°; C7-S8-C11-N12 70°; S8 on C11 axial; C15 on C14 equatorial; C17 on C18 equatorial,0.00
2,H22-N1-C2-O3 -161°; N1-C2-C4-C5 -163°; C6-C7-S8-O9 -156°; C7-S8-C11-N12 68°; S8 on C11 axial; C15 on C14 equatorial; C17 on C18 equatorial,0.22
3,H22-N1-C2-O3 160°; N1-C2-C4-C5 -21°; C6-C7-S8-O9 -21°; C7-S8-C11-N12 68°; S8 on C11 axial; C15 on C14 equatorial; C17 on C18 equatorial,0.26
4,H22-N1-C2-O3 -160°; N1-C2-C4-C5 -159°; C6-C7-S8-O9 156°; C7-S8-C11-N12 66°; S8 on C11 axial; C15 on C14 equatorial; C17 on C18 equatorial,1.08
5,H22-N1-C2-O3 -9°; N1-C2-C4-C5 -158°; C6-C7-S8-O9 165°; C7-S8-C11-N12 172°; S8 on C11 axial; C15 on C14 equatorial; C17 on C18 equatorial,1.29

### NC(=O)c1ccc2c(c1)[C@H]([C@H](O)c1ccccc1)CC2

conformer,shape,ΔE (kcal/mol)
1,H21-N1-C2-O3 -9°; N1-C2-C4-C5 -159°; C8-C10-C11-O12 180°; C10-C11-O12-H28 -176°; C10-C11-C13-C14 -103°,0.00
2,H21-N1-C2-O3 -9°; N1-C2-C4-C5 -166°; C8-C10-C11-O12 64°; C10-C11-O12-H28 -175°; C10-C11-C13-C14 -101°,0.78
3,H21-N1-C2-O3 9°; N1-C2-C4-C5 164°; C8-C10-C11-O12 65°; C10-C11-O12-H28 -173°; C10-C11-C13-C14 78°,0.82
4,H21-N1-C2-O3 159°; N1-C2-C4-C5 -19°; C8-C10-C11-O12 -177°; C10-C11-O12-H28 -171°; C10-C11-C13-C14 -105°,1.82

### NC(=O)c1ccc2c(n1)CCCC2

conformer,shape,ΔE (kcal/mol)
1,H14-N1-C2-O3 1°; N1-C2-C4-C5 -179°,0.00
2,H14-N1-C2-O3 -179°; N1-C2-C4-C5 179°,2.78

### NC(=O)c1ccc2c[nH]c(C[C@H](Cl)c3c[nH]c(NO)n3)c2n1

conformer,shape,ΔE (kcal/mol)
1,H23-N1-C2-O3 -24°; N1-C2-C4-C5 171°; N9-C10-C11-C12 -85°; C10-C11-C12-Cl13 64°; C11-C12-C14-C15 98°,0.00
2,H23-N1-C2-O3 -1°; N1-C2-C4-C5 179°; N9-C10-C11-C12 -81°; C10-C11-C12-Cl13 -177°; C11-C12-C14-C15 -150°; hydrogen bond N9-H···N20 2.23 Å,1.12
3,H23-N1-C2-O3 -180°; N1-C2-C4-C5 180°; N9-C10-C11-C12 -55°; C10-C11-C12-Cl13 -152°; C11-C12-C14-C15 125°; hydrogen bond N9-H···N20 1.93 Å,1.44
4,H23-N1-C2-O3 -1°; N1-C2-C4-C5 -180°; N9-C10-C11-C12 52°; C10-C11-C12-Cl13 44°; C11-C12-C14-C15 -134°; hydrogen bond N9-H···N20 1.94 Å,1.97
5,H23-N1-C2-O3 -3°; N1-C2-C4-C5 -178°; N9-C10-C11-C12 76°; C10-C11-C12-Cl13 67°; C11-C12-C14-C15 136°; hydrogen bond N9-H···N20 2.28 Å,2.61

### NC(=O)c1ccc2cc(C(=O)[C@H]3CC[C@@H](NO)S3)ccc2c1

conformer,shape,ΔE (kcal/mol)
1,H23-N1-C2-O3 -9°; N1-C2-C4-C5 -161°; C8-C9-C10-O11 179°; C9-C10-C12-C13 173°; C14-C15-N16-O17 -84°,0.00
2,H23-N1-C2-O3 -9°; N1-C2-C4-C5 -160°; C8-C9-C10-O11 -2°; C9-C10-C12-C13 173°; C14-C15-N16-O17 -84°,0.74
3,H23-N1-C2-O3 -9°; N1-C2-C4-C5 -160°; C8-C9-C10-O11 179°; C9-C10-C12-C13 172°; C14-C15-N16-O17 -59°,1.01
4,H23-N1-C2-O3 9°; N1-C2-C4-C5 159°; C8-C9-C10-O11 6°; C9-C10-C12-C13 166°; C14-C15-N16-O17 178°,1.08
5,H23-N1-C2-O3 -160°; N1-C2-C4-C5 19°; C8-C9-C10-O11 5°; C9-C10-C12-C13 169°; C14-C15-N16-O17 -56°,1.25